Conformers, calculated (isolated molecules, atoms numbered as in the SMILES, hydrogens last, from a machine-learned potential, ±0.1 kcal/mol):

**CCc1ccc2c(C(C)(C)C)c[nH]c2c1**

conformer: shape | energy above the lowest (kcal/mol)
1: C1-C2-C3-C4 -78°; C6-C7-C8-C9 180° | 0.00
2: C1-C2-C3-C4 77°; C6-C7-C8-C9 -5° | 2.90

**CCc1ccc2c(C(C)C)c[nH]c2c1**

1: C1-C2-C3-C4 79°; C6-C7-C8-C9 -67° | 0.00
2: C1-C2-C3-C4 78°; C6-C7-C8-C9 -170° | 0.00
3: C1-C2-C3-C4 -86°; C6-C7-C8-C9 62° | 0.54
4: C1-C2-C3-C4 -179°; C6-C7-C8-C9 -61° | 1.13

**CCc1ccc2c(C3CC3)c[nH]c2c1**

1: C1-C2-C3-C4 76°; C6-C7-C8-C9 150° | 0.00
2: C1-C2-C3-C4 -81°; C6-C7-C8-C9 151° | 0.01
3: C1-C2-C3-C4 -88°; C6-C7-C8-C9 36° | 0.62

**CCc1ccc2c(CN)c[nH]c2c1**

1: C1-C2-C3-C4 79°; C6-C7-C8-N9 -70°; C7-C8-N9-H23 60° | 0.00
2: C1-C2-C3-C4 -85°; C6-C7-C8-N9 -69°; C7-C8-N9-H23 59° | 0.03
3: C1-C2-C3-C4 79°; C6-C7-C8-N9 -56°; C7-C8-N9-H23 -177° | 0.19
4: C1-C2-C3-C4 -86°; C6-C7-C8-N9 -56°; C7-C8-N9-H23 -176° | 0.22
5: C1-C2-C3-C4 83°; C6-C7-C8-N9 179°; C7-C8-N9-H23 -59° | 0.61